# Car cut from table salt, Na24Cl24, heated, 1.5 ps at each temperature, computed

temperature (K),bonds left from before heating,pieces,outcome
300,100%,1,bends but holds
700,91%,1,bends but holds
1100,66%,1,loses its order and draws into a ball
1600,42%,1,loses its order
2200,28%,1,loses its order


# Fish cut from diamond, C34H38, heated, 1.5 ps at each temperature

temperature (K)  bonds left from before heating  pieces  outcome
300              100%                            1       holds its shape
700              100%                            1       holds its shape
1100             100%                            1       holds its shape
1600             100%                            1       holds its shape
2200             100%                            1       holds its shape


# Gate cut from magnesium oxide, Mg15O15, heated, 1.5 ps at each temperature

temperature (K)  bonds left from before heating  pieces  outcome
300              100%                            1       holds its shape
700              100%                            1       holds its shape
1100             95%                             1       bends but holds
1600             90%                             1       bends but holds
2200             92%                             1       bends but holds


# Snowman cut from table salt, Na14Cl14, heated, 1.5 ps at each temperature

| temperature (K) | bonds left from before heating | pieces | outcome |
| --- | --- | --- | --- |
| 300 | 96% | 1 | bends but holds |
| 700 | 82% | 1 | rearranges |
| 1100 | 74% | 1 | rearranges |
| 1600 | 55% | 1 | loses its order |
| 2200 | 43% | 1 | loses its order |

Relaxed (Å):
Cl (-1.97, -2.79, -2.26); Na (-2.12, -3.94, 0.06); Cl (-2.78, -3.07, 2.39); Na (-2.88, -2.67, 5.32); Cl (-3.31, -2.52, 7.80); Na (-2.24, -0.22, -2.21); Cl (-2.01, 0.95, 0.17); Na (-2.33, -0.43, 2.43); Cl (-2.45, -0.02, 4.93); Na (-2.68, 0.08, 7.90); Cl (-2.65, 1.26, 10.17); Na (0.58, -2.89, -1.92); Cl (0.61, -4.10, 0.45); Na (-0.23, -3.53, 3.01); Cl (-0.27, -3.42, 5.53); Na (-0.74, -2.94, 8.44); Cl (-0.03, -2.81, 10.89); Cl (-0.95, 1.67, -3.44); Na (0.63, 1.01, 0.79); Cl (0.67, -0.88, 2.66); Na (0.07, -0.75, 5.47); Cl (0.05, -0.34, 7.96); Na (-0.70, -0.34, 10.63); Na (-1.27, 3.12, -1.26); Cl (1.22, 3.15, -0.55); Na (2.27, -2.11, 1.02); Na (1.51, 1.57, -2.58); Cl (1.85, -0.71, -1.18)